Relaxed molecules, calculated positions (Å). Atoms in the order of the SMILES, hydrogens last

C1: at (1.038, -2.988, -1.714)
O2: at (0.950, -2.616, -0.338)
C3: at (1.117, -1.314, -0.074)
C4: at (0.941, -1.035, 1.398)
N5: at (-0.323, -0.362, 1.608)
C6: at (-0.844, -0.280, 2.858)
C7: at (-2.146, 0.476, 2.962)
O8: at (-0.306, -0.799, 3.822)
N9: at (1.373, -0.493, -1.011)
C10: at (1.558, 0.892, -0.698)
O11: at (0.913, 1.691, -1.701)
C12: at (-0.416, 1.792, -1.599)
C13: at (-0.989, 2.583, -2.732)
O14: at (-1.063, 1.310, -0.696)
H15: at (0.880, -4.060, -1.730)
H16: at (2.015, -2.732, -2.115)
H17: at (0.273, -2.475, -2.292)
H18: at (0.940, -1.973, 1.945)
H19: at (1.776, -0.437, 1.771)
H20: at (-0.723, 0.178, 0.853)
H21: at (-2.937, -0.230, 3.206)
H22: at (-2.401, 0.996, 2.041)
H23: at (-2.070, 1.188, 3.781)
H24: at (1.184, 1.202, 0.279)
H25: at (2.610, 1.152, -0.794)
H26: at (-0.696, 2.129, -3.676)
H27: at (-0.583, 3.593, -2.710)
H28: at (-2.069, 2.613, -2.645)

Bonds of each atom but hydrogen, with their lengths:
C1: O2 1.428, H15 1.084, H16 1.087, H17 1.087
O2: C1 1.428, C3 1.339
C3: O2 1.339, C4 1.509, N9 1.272
C4: C3 1.509, N5 1.447, H18 1.086, H19 1.093
N5: C4 1.447, C6 1.357, H20 1.011
C6: N5 1.357, C7 1.509, O8 1.220
C7: C6 1.509, H21 1.088, H22 1.088, H23 1.088
O8: C6 1.220
N9: C3 1.272, C10 1.432
C10: N9 1.432, O11 1.435, H24 1.091, H25 1.088
O11: C10 1.435, C12 1.337
C12: O11 1.337, C13 1.496, O14 1.211
C13: C12 1.496, H26 1.088, H27 1.089, H28 1.084
O14: C12 1.211

Double bonds: C3=N9, C6=O8, C12=O14

SMILES: CO/C(CNC(C)=O)=N/COC(C)=O

---

C1: at (-3.031, 0.260, 0.965)
O2: at (-1.877, -0.160, 0.251)
C3: at (-0.678, 0.479, 0.617)
C4: at (-0.342, 0.278, 2.095)
C5: at (-0.254, -1.177, 2.475)
O6: at (0.611, -1.627, 3.186)
O7: at (-0.765, 1.874, 0.458)
C8: at (-1.075, 2.299, -0.864)
C9: at (0.413, -0.116, -0.259)
C10: at (0.207, -1.266, -1.015)
C11: at (1.239, -1.794, -1.781)
C12: at (2.484, -1.169, -1.794)
C13: at (3.548, -1.703, -2.594)
N14: at (4.408, -2.127, -3.243)
C15: at (2.698, -0.016, -1.033)
C16: at (1.664, 0.501, -0.271)
H17: at (-3.885, -0.081, 0.386)
H18: at (-3.064, 1.344, 1.061)
H19: at (-3.075, -0.192, 1.957)
H20: at (-1.125, 0.750, 2.694)
H21: at (0.600, 0.766, 2.333)
H22: at (-1.049, -1.831, 2.074)
H23: at (-1.153, 3.380, -0.819)
H24: at (-2.020, 1.874, -1.202)
H25: at (-0.288, 2.018, -1.564)
H26: at (-0.761, -1.741, -1.009)
H27: at (1.082, -2.685, -2.374)
H28: at (3.666, 0.463, -1.047)
H29: at (1.821, 1.400, 0.310)

Bonds of each atom but hydrogen, with their lengths:
C1: O2 1.421, H17 1.087, H18 1.089, H19 1.091
O2: C1 1.421, C3 1.407
C3: O2 1.407, C4 1.529, O7 1.407, C9 1.520
C4: C3 1.529, C5 1.506, H20 1.093, H21 1.087
C5: C4 1.506, O6 1.207, H22 1.105
O6: C5 1.207
O7: C3 1.407, C8 1.423
C8: O7 1.423, H23 1.085, H24 1.090, H25 1.090
C9: C3 1.520, C10 1.392, C16 1.395
C10: C9 1.392, C11 1.389, H26 1.078
C11: C10 1.389, C12 1.393, H27 1.082
C12: C11 1.393, C13 1.434, C15 1.398
C13: C12 1.434, N14 1.158
N14: C13 1.158
C15: C12 1.398, C16 1.385, H28 1.080
C16: C9 1.395, C15 1.385, H29 1.082

Double bond: C5=O6
Triple bond: C13#N14
Aromatic bonds: C9:C10, C9:C16, C10:C11, C11:C12, C12:C15, C15:C16

SMILES: COC(CC=O)(OC)c1ccc(C#N)cc1

---

C1: at (3.761, -0.426, -2.402)
C2: at (2.444, -0.134, -1.841)
C3: at (1.351, 0.093, -1.386)
N4: at (0.091, 0.314, -0.913)
C5: at (-0.215, 1.695, -0.507)
C6: at (-0.006, 0.640, 0.520)
C7: at (-1.143, 0.027, 1.233)
C8: at (-2.136, -0.757, 0.715)
C9: at (-3.096, -1.137, 1.694)
C10: at (-2.811, -0.636, 2.931)
S11: at (-1.377, 0.302, 2.914)
H12: at (4.496, 0.308, -2.077)
H13: at (4.102, -1.411, -2.085)
H14: at (3.729, -0.415, -3.489)
H15: at (0.568, 2.427, -0.649)
H16: at (-1.226, 2.004, -0.727)
H17: at (0.936, 0.680, 1.052)
H18: at (-2.159, -1.048, -0.323)
H19: at (-3.953, -1.760, 1.491)
H20: at (-3.357, -0.770, 3.850)

Bonds of each atom but hydrogen, with their lengths:
C1: C2 1.461, H12 1.088, H13 1.089, H14 1.088
C2: C1 1.461, C3 1.205
C3: C2 1.205, N4 1.364
N4: C3 1.364, C5 1.472, C6 1.473
C5: N4 1.472, C6 1.487, H15 1.081, H16 1.080
C6: N4 1.473, C5 1.487, C7 1.475, H17 1.083
C7: C6 1.475, C8 1.367, S11 1.719
C8: C7 1.367, C9 1.423, H18 1.078
C9: C8 1.423, C10 1.365, H19 1.079
C10: C9 1.365, S11 1.714, H20 1.077
S11: C7 1.719, C10 1.714

Triple bond: C2#C3
Aromatic bonds: C7:C8, C7:S11, C8:C9, C9:C10, C10:S11

SMILES: CC#CN1C[C@H]1c1cccs1